Reaction enthalpies from bond strengths, computed (isolated molecules, 298.15 K, bond dissociation enthalpies in kJ/mol, ±2 kJ/mol)

C[Si](C)(C)C(NS)C(=O)O + [H][H] → C[Si](C)(C)CNS + O=CO; broken C-C in C[Si](C)(C)C(NS)C(=O)O 352.7, H-H in [H][H] 435.4; formed C-H in C[Si](C)(C)CNS 369.6, C-H in O=CO 411.6; ΔH 788.1 - 781.2 = 6.9 kJ/mol